## Calculated proton affinities (gas phase, 298.15 K, ±0.02 eV)

### CCOCC(c1nnon1)c1conc1C(F)(F)NN

ion formed: atom, proton affinity (eV)
CCOCC(c1nnon1)c1conc1C(F)(F)[NH2+]N: N, 9.157
CCOCC(c1nnon1)c1conc1C(F)(F)N[NH3+]: N, 9.093
CCOCC(c1nnon1)c1co[nH+]c1C(F)(F)NN: N, 9.042
CCOCC(c1n[nH+]on1)c1conc1C(F)(F)NN: N, 7.675

### CN(C)c1cc(C2CC2)no1

CN(C)c1cc(C2CC2)[nH+]o1: N, 9.868
C[NH+](C)c1cc(C2CC2)no1: N, 9.124

### CCc1ccc2c(S)c[nH]c2c1

CCc1ccc2c([SH2+])c[nH]c2c1: S, 8.449

### CP(C)CSSCC1CC1

C[PH+](C)CSSCC1CC1: P, 10.004
CP(C)CS[SH+]CC1CC1: S, 8.835
CP(C)C[SH+]SCC1CC1: S, 8.689

### NC(=S)CBr

NC(=[SH+])CBr: S, 8.884

### C#CCC#CCCN

C#CCC#CCC[NH3+]: N, 9.683

### CN1CC(N(C)C)CC1=O

CN1CC([NH+](C)C)CC1=O: N, 9.683
CN1CC(N(C)C)CC1=[OH+]: O, 9.489

### CC(=O)CC(C#N)c1ccc(C)cc1

CC(=O)CC(C#[NH+])c1ccc(C)cc1: N, 8.680
CC(=[OH+])CC(C#N)c1ccc(C)cc1: O, 8.597

### CN(C)CC(C)(C)[N+](=O)[O-]

C[NH+](C)CC(C)(C)[N+](=O)[O-]: N, 9.826

### C#CCC(=O)Oc1ccccc1

C#CCC(=[OH+])Oc1ccccc1: O, 8.705
C#CCC(=O)[OH+]c1ccccc1: O, 7.915